# Proton affinities (computed, gas phase, 298.15 K, from a machine-learned potential, ±1.9 kJ/mol)

## CC(=O)NC#CC1CS1

{"ion_formed": "CC(=[OH+])NC#CC1CS1", "atom": "O", "proton_affinity_kj_per_mol": 870.1}

## CCCC=COC

{"ion_formed": "CCCC=C[OH+]C", "atom": "O", "proton_affinity_kj_per_mol": 791.1}

## N#CCO[SiH3]

{"ion_formed": "[NH+]#CCO[SiH3]", "atom": "N", "proton_affinity_kj_per_mol": 770.7}
{"ion_formed": "N#CC[OH+][SiH3]", "atom": "O", "proton_affinity_kj_per_mol": 725.6}

## C=CCCCN(C)C

{"ion_formed": "C=CCCC[NH+](C)C", "atom": "N", "proton_affinity_kj_per_mol": 976.6}

## CC(=O)C1CCC(=O)N1

{"ion_formed": "CC(=O)C1CCC(=[OH+])N1", "atom": "O", "proton_affinity_kj_per_mol": 890.6}
{"ion_formed": "CC(=[OH+])C1CCC(=O)N1", "atom": "O", "proton_affinity_kj_per_mol": 825.3}